# Computed reaction enthalpies from bond strengths (gas phase, 298.15 K, bond dissociation enthalpies in kcal/mol, ±0.5 kcal/mol)

COC(=O)CCC#N + CCl (chloromethane) -> CCCC#N + COC(=O)Cl
Broken: C-C in COC(=O)CCC#N 94.5, C-Cl in CCl (chloromethane) 83.6
Formed: C-C in CCCC#N 91.3, C-Cl in COC(=O)Cl 86.0
ΔH = 178.1 - 177.3 = 0.8 kcal/mol